**Vibrations of CC(=O)/N=C/c1ccncc1, C8H8N2O (calculated, gas phase, harmonic)**

Frequencies (harmonic, cm-1): 38, 79, 100, 118, 128, 239, 269, 333, 384, 465, 513, 584, 614, 654, 676, 750, 828, 854, 893, 908, 984, 1000, 1006, 1009, 1023, 1070, 1085, 1101, 1221, 1237, 1257, 1269, 1353, 1393, 1407, 1443, 1475, 1483, 1529, 1607, 1645, 1682, 1771, 3056, 3063, 3128, 3175, 3177, 3181, 3194, 3215
Zero-point energy: 386.8 kJ/mol
Entropy at 298.15 K (vibrations below 60 cm^-1 counted as 60): 416.9 J/(mol K)
Rotational constants (GHz): 3.654, 0.501, 0.457